**Computed bond dissociation enthalpies (isolated molecules, 298.15 K, from a machine-learned potential, ±0.6 kcal/mol)**

NC(=O)c1ccccc1C(F)(F)F:

bond: radicals formed, bond dissociation enthalpy (kcal/mol)
C-C: N[C]=O + FC(F)(F)c1[c]cccc1, 96.7
C-N: amino radical ([NH2]) + O=[C]c1ccccc1C(F)(F)F, 96.9
C-C: NC(=O)c1[c]cccc1 + F[C](F)F, 103.5
N-H: [NH]C(=O)c1ccccc1C(F)(F)F + hydrogen atom ([H]), 111.6
C-H: NC(=O)c1c[c]ccc1C(F)(F)F + hydrogen atom ([H]), 112.3
C-H: NC(=O)c1cc[c]cc1C(F)(F)F + hydrogen atom ([H]), 112.5
C-H: NC(=O)c1ccc[c]c1C(F)(F)F + hydrogen atom ([H]), 112.8
C-H: NC(=O)c1[c]cccc1C(F)(F)F + hydrogen atom ([H]), 113.0
C-F: NC(=O)c1ccccc1[C](F)F + fluorine atom ([F]), 118.8

NC(=O)c1ccccc1C1CC1:

C-N: amino radical ([NH2]) + O=[C]c1ccccc1C1CC1, 97.0
C-H: NC(=O)c1ccccc1[C]1CC1 + hydrogen atom ([H]), 97.2
C-C: N[C]=O + [c]1ccccc1C1CC1, 97.8
C-H: NC(=O)c1ccccc1C1[CH]C1 + hydrogen atom ([H]), 108.4
C-C: NC(=O)c1[c]cccc1 + [CH]1CC1, 108.5
N-H: [NH]C(=O)c1ccccc1C1CC1 + hydrogen atom ([H]), 110.5
C-H: NC(=O)c1[c]cccc1C1CC1 + hydrogen atom ([H]), 111.3
C-H: NC(=O)c1ccc[c]c1C1CC1 + hydrogen atom ([H]), 111.8
C-H: NC(=O)c1cc[c]cc1C1CC1 + hydrogen atom ([H]), 112.6
C-H: NC(=O)c1c[c]ccc1C1CC1 + hydrogen atom ([H]), 113.0